## Calculated proton affinities (isolated molecules, 298.15 K, ±0.02 eV)

### O=C1OC(CO)CC1O

ion formed	atom	proton affinity (eV)
OCC1CC(O)C(=[OH+])O1	O	8.784
O=C1OC(CO)CC1[OH2+]	O	8.456
O=C1OC(C[OH2+])CC1O	O	8.451
O=C1[OH+]C(CO)CC1O	O	8.003

### O=C1OC(CO)CC1S

ion formed	atom	proton affinity (eV)
OCC1CC(S)C(=[OH+])O1	O	8.855
O=C1OC(C[OH2+])CC1S	O	8.331
O=C1OC(CO)CC1[SH2+]	S	8.230
O=C1[OH+]C(CO)CC1S	O	8.075

### O=C1OC(CO)CC1[N+](=O)[O-]

ion formed	atom	proton affinity (eV)
O=[N+]([O-])C1CC(CO)OC1=[OH+]	O	8.573
O=C1OC(C[OH2+])CC1[N+](=O)[O-]	O	8.265
O=C1[OH+]C(CO)CC1[N+](=O)[O-]	O	7.605

### O=C1OC(CO)CC1c1ccccc1

ion formed	atom	proton affinity (eV)
OCC1CC(c2ccccc2)C(=[OH+])O1	O	9.078
O=C1[OH+]C(CO)CC1c1ccccc1	O	8.292
O=C1OC(C[OH2+])CC1c1ccccc1	O	8.098

### O=C1OC(Cc2ccccc2)CC1Br

ion formed	atom	proton affinity (eV)
[OH+]=C1OC(Cc2ccccc2)CC1Br	O	8.816
O=C1[OH+]C(Cc2ccccc2)CC1Br	O	8.071

### O=C1OC(Cc2ccccc2)CC1C(F)(F)F

ion formed	atom	proton affinity (eV)
[OH+]=C1OC(Cc2ccccc2)CC1C(F)(F)F	O	8.670
O=C1[OH+]C(Cc2ccccc2)CC1C(F)(F)F	O	7.870